Bond strengths, calculated (isolated molecules, 298.15 K, some bonds left out, ±0.4 kcal/mol)

C=CC1=NOCC1

bond: radicals formed, bond dissociation enthalpy (kcal/mol)
C-H: C=CC1=NOC[CH]1 + [H], 85.5
C-H: C=CC1=NO[CH]C1 + [H], 93.1
C-H: C=[C]C1=NOCC1 + [H], 103.7
C-H: [CH]=CC1=NOCC1 + [H], 111.7
C-C: [CH]=C + [C]1=NOCC1, 120.0

CCNc1nnsn1

C-N: [CH2]C + [NH]c1nnsn1, 82.2
C-C: [CH3] + [CH2]Nc1nnsn1, 82.8
C-H: C[CH]Nc1nnsn1 + [H], 92.0
N-H: CC[N]c1nnsn1 + [H], 96.2
C-H: [CH2]CNc1nnsn1 + [H], 102.3
C-N: CC[NH] + [c]1nnsn1, 111.6

NCC(=S)OCCCO

C-O: NCC([O])=S + [CH2]CCO, 63.4
C-H: N[CH]C(=S)OCCCO + [H], 73.1
C-N: [NH2] + [CH2]C(=S)OCCCO, 74.6
C-C: [CH2]N + OCCCO[C]=S, 81.0
C-C: [CH2]COC(=S)CN + [CH2]O, 86.9
C-C: [CH2]OC(=S)CN + [CH2]CO, 89.2
C-H: NCC(=S)OCC[CH]O + [H], 91.8
C-O: NC[C]=S + [O]CCCO, 92.7
C-O: [CH2]CCOC(=S)CN + [OH], 93.4
C-H: NCC(=S)O[CH]CCO + [H], 97.4
N-H: [NH]CC(=S)OCCCO + [H], 99.9
C-H: NCC(=S)OC[CH]CO + [H], 100.4
O-H: NCC(=S)OCCC[O] + [H], 104.8

C[Si](C)(C)C1CN1

N-H: C[Si](C)(C)C1C[N]1 + [H], 91.3
C-Si: [CH3] + C[Si](C)C1CN1, 92.7
C-Si: C[Si](C)C + [CH]1CN1, 95.1
C-H: C[Si](C)(C)[C]1CN1 + [H], 98.0
C-H: [CH2][Si](C)(C)C1CN1 + [H], 101.2
C-H: C[Si](C)(C)C1[CH]N1 + [H], 104.4

OCSCB(O)O

C-S: [CH2]O + OB(O)C[S], 72.9
C-S: OC[S] + [CH2]B(O)O, 73.0
C-H: OCS[CH]B(O)O + [H], 87.5
C-O: [OH] + [CH2]SCB(O)O, 88.9
C-H: O[CH]SCB(O)O + [H], 94.1
C-B: [CH2]SCO + O[B]O, 100.0
O-H: [O]CSCB(O)O + [H], 101.4
O-H: [O]B(O)CSCO + [H], 110.6
B-O: O[B]CSCO + [OH], 151.7

CC(=O)NC=CN

C-N: C[C]=O + [NH]C=CN, 72.7
N-H: CC(=O)NC=C[NH] + [H], 79.1
N-H: CC(=O)[N]C=CN + [H], 82.4
C-C: [CH3] + NC=CN[C]=O, 88.8
C-H: [CH2]C(=O)NC=CN + [H], 97.5
C-N: [CH]=CNC(C)=O + [NH2], 102.7
C-H: CC(=O)NC=[C]N + [H], 106.8
C-H: CC(=O)N[C]=CN + [H], 109.6
C-N: CC([NH])=O + [CH]=CN, 110.8

O=C1CC1c1cccs1

C-H: O=C1C[C]1c1cccs1 + [H], 86.7
C-H: O=C1CC1c1c[c]cs1 + [H], 115.6
C-H: O=C1CC1c1[c]ccs1 + [H], 116.3
C-H: O=C1CC1c1cc[c]s1 + [H], 117.3

CC#CC(F)COC

C-C: CC#C[CH]F + [CH2]OC, 76.5
C-O: CC#CC(F)C[O] + [CH3], 83.9
C-O: [CH2]C(F)C#CC + C[O], 86.3
C-H: CC#C[C](F)COC + [H], 88.6
C-H: [CH2]C#CC(F)COC + [H], 91.6
C-H: CC#CC(F)[CH]OC + [H], 94.4
C-H: [CH2]OCC(F)C#CC + [H], 96.6
C-F: CC#C[CH]COC + [F], 100.1
C-C: [C]#CC + COC[CH]F, 122.9
C-C: [CH3] + [C]#CC(F)COC, 126.7